# Effects of one substituent, calculated (isolated molecules, 298.15 K, from a machine-learned potential, ±0.6 kcal/mol)

## Addition of methanol to the carbonyl group with CO

| substituent | molecule | product | reaction enthalpy (kcal/mol) |
| --- | --- | --- | --- |
| methylsulfonyl | CS(=O)(=O)C1CC1=O | COC1(O)CC1S(C)(=O)=O | -23.8 |
| 4-nitrophenyl | O=C1CC1c1ccc([N+](=O)[O-])cc1 | COC1(O)CC1c1ccc([N+](=O)[O-])cc1 | -23.5 |
| 4-aminophenyl | Nc1ccc(C2CC2=O)cc1 | COC1(O)CC1c1ccc(N)cc1 | -21.9 |
| 4-pyridyl | O=C1CC1c1ccncc1 | COC1(O)CC1c1ccncc1 | -23.7 |
| cyclopropyl | O=C1CC1C1CC1 | COC1(O)CC1C1CC1 | -21.1 |
| dimethylamino | CN(C)C1CC1=O | COC1(O)CC1N(C)C | -23.3 |
| 4-methylphenyl | Cc1ccc(C2CC2=O)cc1 | COC1(O)CC1c1ccc(C)cc1 | -22.2 |
| bromo | O=C1CC1Br | COC1(O)CC1Br | -23.5 |
| cyanomethyl | N#CCC1CC1=O | COC1(O)CC1CC#N | -24.0 |
| methoxycarbonyl | COC(=O)C1CC1=O | COC(=O)C1CC1(O)OC | -24.0 |
| chloro | O=C1CC1Cl | COC1(O)CC1Cl | -24.1 |
| methylthio | CSC1CC1=O | COC1(O)CC1SC | -22.2 |
| 4-chlorophenyl | O=C1CC1c1ccc(Cl)cc1 | COC1(O)CC1c1ccc(Cl)cc1 | -22.4 |
| H | O=C1CC1 | COC1(O)CC1 | -21.7 |
| ethyl | CCC1CC1=O | CCC1CC1(O)OC | -22.0 |
| aminomethyl | NCC1CC1=O | COC1(O)CC1CN | -23.7 |
| allyl | C=CCC1CC1=O | C=CCC1CC1(O)OC | -22.4 |
| carboxymethyl | O=C(O)CC1CC1=O | COC1(O)CC1CC(=O)O | -24.2 |
| 2-hydroxyethyl | O=C1CC1CCO | COC1(O)CC1CCO | -23.8 |
| 4-cyanophenyl | N#Cc1ccc(C2CC2=O)cc1 | COC1(O)CC1c1ccc(C#N)cc1 | -23.6 |

## Deprotonation enthalpy

| substituent | molecule | product | deprotonation enthalpy (kcal/mol) |
| --- | --- | --- | --- |
| carboxy | O=C(O)CNS(=O)(=O)c1cccc(F)c1 | O=C(O)[CH-]NS(=O)(=O)c1cccc(F)c1 | 346.1 |
| carbamoyl | NC(=O)CNS(=O)(=O)c1cccc(F)c1 | NC(=O)[CH-]NS(=O)(=O)c1cccc(F)c1 | 351.8 |
| formyl | O=CCNS(=O)(=O)c1cccc(F)c1 | O=C[CH-]NS(=O)(=O)c1cccc(F)c1 | 337.2 |
| cyano | N#CCNS(=O)(=O)c1cccc(F)c1 | N#C[CH-]NS(=O)(=O)c1cccc(F)c1 | 350.3 |
| nitro | O=[N+]([O-])CNS(=O)(=O)c1cccc(F)c1 | O=[N+]([O-])[CH-]NS(=O)(=O)c1cccc(F)c1 | 336.3 |
| methoxycarbonyl | COC(=O)CNS(=O)(=O)c1cccc(F)c1 | COC(=O)[CH-]NS(=O)(=O)c1cccc(F)c1 | 349.7 |
| acetyl | CC(=O)CNS(=O)(=O)c1cccc(F)c1 | CC(=O)[CH-]NS(=O)(=O)c1cccc(F)c1 | 341.3 |
| methylsulfonyl | CS(=O)(=O)CNS(=O)(=O)c1cccc(F)c1 | CS(=O)(=O)[CH-]NS(=O)(=O)c1cccc(F)c1 | 350.1 |